**Bond dissociation enthalpies, calculated (gas phase, 298.15 K, ±2 kJ/mol)**

**C#CCC(=O)N(C)CBr**

| bond | radicals formed | bond dissociation enthalpy (kJ/mol) |
| --- | --- | --- |
| C-C | [C]#C + [CH2]C(=O)N(C)CBr | 504.1 |
| C-C | C#C[CH2] + CN([C]=O)CBr | 313.5 |
| C-N | C#CC[C]=O + C[N]CBr | 391.6 |
| C-N | C#CCC(=O)[N]CBr + methyl radical, [CH3] | 390.6 |
| C-N | C#CCC(=O)[N]C + [CH2]Br | 384.3 |
| C-Br | C#CCC(=O)N([CH2])C + bromine atom, [Br] | 277.3 |
| C-H | [C]#CCC(=O)N(C)CBr + hydrogen atom, [H] | 559.8 |
| C-H | C#C[CH]C(=O)N(C)CBr + hydrogen atom, [H] | 370.4 |
| C-H | C#CCC(=O)N([CH2])CBr + hydrogen atom, [H] | 400.9 |
| C-H | C#CCC(=O)N(C)[CH]Br + hydrogen atom, [H] | 405.7 |

**O=CCCCc1ccncc1**

| bond | radicals formed | bond dissociation enthalpy (kJ/mol) |
| --- | --- | --- |
| C-C | formyl radical, [CH]=O + [CH2]CCc1ccncc1 | 352.5 |
| C-C | [CH2]C=O + [CH2]Cc1ccncc1 | 350.5 |
| C-C | [CH2]CC=O + [CH2]c1ccncc1 | 329.1 |
| C-C | [CH2]CCC=O + [c]1ccncc1 | 431.9 |
| C-H | O=[C]CCCc1ccncc1 + hydrogen atom, [H] | 374.2 |
| C-H | O=C[CH]CCc1ccncc1 + hydrogen atom, [H] | 381.8 |
| C-H | O=CC[CH]Cc1ccncc1 + hydrogen atom, [H] | 415.2 |
| C-H | O=CCC[CH]c1ccncc1 + hydrogen atom, [H] | 373.2 |
| C-H | O=CCCCc1[c]cncc1 + hydrogen atom, [H] | 472.4 |
| C-H | O=CCCCc1c[c]ncc1 + hydrogen atom, [H] | 448.5 |